Computed conformers (gas phase, atoms numbered as in the SMILES, hydrogens last, machine-learned potential, ±0.1 kcal/mol)

**CC(=O)NCOC(=O)OCc1cccs1**

conformer,shape,relative energy (kcal/mol)
1,C1-C2-N4-C5 173°; C2-N4-C5-O6 -90°; N4-C5-O6-C7 -68°; C5-O6-C7-O8 0°; O6-C7-O9-C10 -176°,0.00
2,C1-C2-N4-C5 174°; C2-N4-C5-O6 -94°; N4-C5-O6-C7 -68°; C5-O6-C7-O8 2°; O6-C7-O9-C10 179°,0.10
3,C1-C2-N4-C5 177°; C2-N4-C5-O6 -93°; N4-C5-O6-C7 -68°; C5-O6-C7-O8 1°; O6-C7-O9-C10 -179°,1.07
4,C1-C2-N4-C5 -13°; C2-N4-C5-O6 -75°; N4-C5-O6-C7 -71°; C5-O6-C7-O8 -2°; O6-C7-O9-C10 180°,2.61
5,C1-C2-N4-C5 -13°; C2-N4-C5-O6 -75°; N4-C5-O6-C7 -174°; C5-O6-C7-O8 1°; O6-C7-O9-C10 -180°,4.68

**CC(=O)OCOC(=O)OCC1CC1**

conformer,shape,relative energy (kcal/mol)
1,C1-C2-O4-C5 -177°; C2-O4-C5-O6 83°; O4-C5-O6-C7 81°; C5-O6-C7-O8 5°; O6-C7-O9-C10 177°,0.00
2,C1-C2-O4-C5 177°; C2-O4-C5-O6 -85°; O4-C5-O6-C7 -83°; C5-O6-C7-O8 -4°; O6-C7-O9-C10 180°,0.38
3,C1-C2-O4-C5 179°; C2-O4-C5-O6 179°; O4-C5-O6-C7 82°; C5-O6-C7-O8 3°; O6-C7-O9-C10 -176°,0.83
4,C1-C2-O4-C5 177°; C2-O4-C5-O6 -82°; O4-C5-O6-C7 178°; C5-O6-C7-O8 2°; O6-C7-O9-C10 -179°,1.45

**CC(=O)OCOC(=O)OCCC#N**

conformer,shape,relative energy (kcal/mol)
1,C1-C2-O4-C5 178°; C2-O4-C5-O6 -84°; O4-C5-O6-C7 -82°; C5-O6-C7-O8 -4°; O6-C7-O9-C10 180°,0.00
2,C1-C2-O4-C5 178°; C2-O4-C5-O6 -84°; O4-C5-O6-C7 -81°; C5-O6-C7-O8 -4°; O6-C7-O9-C10 -180°,0.32
3,C1-C2-O4-C5 -176°; C2-O4-C5-O6 85°; O4-C5-O6-C7 82°; C5-O6-C7-O8 6°; O6-C7-O9-C10 -179°,0.58
4,C1-C2-O4-C5 177°; C2-O4-C5-O6 -85°; O4-C5-O6-C7 -82°; C5-O6-C7-O8 -4°; O6-C7-O9-C10 179°,0.70
5,C1-C2-O4-C5 177°; C2-O4-C5-O6 -80°; O4-C5-O6-C7 166°; C5-O6-C7-O8 4°; O6-C7-O9-C10 -179°,0.74

**CC(=O)OCOC(=O)OCCCO**

conformer,shape,relative energy (kcal/mol)
1,C1-C2-O4-C5 178°; C2-O4-C5-O6 -84°; O4-C5-O6-C7 -81°; C5-O6-C7-O8 -3°; O6-C7-O9-C10 -180°; hydrogen bond O13-H···O8 2.00 Å,0.00
2,C1-C2-O4-C5 177°; C2-O4-C5-O6 -83°; O4-C5-O6-C7 -83°; C5-O6-C7-O8 -5°; O6-C7-O9-C10 179°,2.97
3,C1-C2-O4-C5 178°; C2-O4-C5-O6 -83°; O4-C5-O6-C7 -82°; C5-O6-C7-O8 -5°; O6-C7-O9-C10 179°,3.25
4,C1-C2-O4-C5 176°; C2-O4-C5-O6 -75°; O4-C5-O6-C7 112°; C5-O6-C7-O8 -162°; O6-C7-O9-C10 -177°; hydrogen bond O13-H···O3 1.97 Å,3.28
5,C1-C2-O4-C5 -177°; C2-O4-C5-O6 83°; O4-C5-O6-C7 82°; C5-O6-C7-O8 4°; O6-C7-O9-C10 -179°,3.63

**CC(=O)OCOC(=O)OC[Si](C)(C)C**

conformer,shape,relative energy (kcal/mol)
1,C1-C2-O4-C5 176°; C2-O4-C5-O6 -83°; O4-C5-O6-C7 -79°; C5-O6-C7-O8 -6°; O6-C7-O9-C10 -176°,0.00
2,C1-C2-O4-C5 177°; C2-O4-C5-O6 -83°; O4-C5-O6-C7 -82°; C5-O6-C7-O8 -4°; O6-C7-O9-C10 179°,0.03
3,C1-C2-O4-C5 178°; C2-O4-C5-O6 -74°; O4-C5-O6-C7 127°; C5-O6-C7-O8 14°; O6-C7-O9-C10 -179°,0.25
4,C1-C2-O4-C5 177°; C2-O4-C5-O6 -83°; O4-C5-O6-C7 -81°; C5-O6-C7-O8 -5°; O6-C7-O9-C10 178°,0.31
5,C1-C2-O4-C5 -177°; C2-O4-C5-O6 175°; O4-C5-O6-C7 -80°; C5-O6-C7-O8 -3°; O6-C7-O9-C10 180°,0.85

**CC(=O)OCOC(=O)OCc1cccs1**

conformer,shape,relative energy (kcal/mol)
1,C1-C2-O4-C5 -166°; C2-O4-C5-O6 126°; O4-C5-O6-C7 -72°; C5-O6-C7-O8 -3°; O6-C7-O9-C10 -175°,0.00
2,C1-C2-O4-C5 177°; C2-O4-C5-O6 -82°; O4-C5-O6-C7 179°; C5-O6-C7-O8 2°; O6-C7-O9-C10 -176°,0.52
3,C1-C2-O4-C5 -177°; C2-O4-C5-O6 82°; O4-C5-O6-C7 -180°; C5-O6-C7-O8 -1°; O6-C7-O9-C10 178°,0.61
4,C1-C2-O4-C5 176°; C2-O4-C5-O6 -174°; O4-C5-O6-C7 80°; C5-O6-C7-O8 3°; O6-C7-O9-C10 -179°,1.27
5,C1-C2-O4-C5 177°; C2-O4-C5-O6 -83°; O4-C5-O6-C7 180°; C5-O6-C7-O8 2°; O6-C7-O9-C10 180°,1.55